Bonds broken and formed (computed, isolated molecules, 298.15 K, bond dissociation enthalpies in kcal/mol, machine-learned potential, ±0.6 kcal/mol):

COc1cncc(C(C)C)c1 + bromine, BrBr → bromomethane, CBr + COc1cncc(C(C)Br)c1; broken C-C in COc1cncc(C(C)C)c1 76.4, Br-Br in bromine, BrBr 46.0; formed C-Br in bromomethane, CBr 70.2, C-Br in COc1cncc(C(C)Br)c1 58.4; ΔH 122.4 - 128.6 = -6.2 kcal/mol

CCC(Br)NC(=O)c1ccccc1 + chloromethane, CCl → CCC(Br)NC(C)=O + chlorobenzene, Clc1ccccc1; broken C-C in CCC(Br)NC(=O)c1ccccc1 102.3, C-Cl in chloromethane, CCl 83.6; formed C-C in CCC(Br)NC(C)=O 89.6, C-Cl in chlorobenzene, Clc1ccccc1 96.9; ΔH 185.9 - 186.5 = -0.6 kcal/mol